Bond lengths and angles, calculated (isolated molecules, atoms numbered as in the SMILES, hydrogens last)

NNc1nc(CO)[nH]c1Cl:

| bond | length (Å) |
| --- | --- |
| N1-N2 | 1.421 |
| N2-C3 | 1.392 |
| C3:N4 | 1.371 |
| N4:C5 | 1.318 |
| C5-C6 | 1.492 |
| C6-O7 | 1.419 |
| C5:N8 | 1.352 |
| N8:C9 | 1.379 |
| C9-Cl10 | 1.701 |
| C9:C3 | 1.369 |

| angle | value (degrees) |
| --- | --- |
| N1-N2-C3 | 116.5 |
| N2-C3-N4 | 121.8 |
| N2-C3-C9 | 128.3 |
| N4-C3-C9 | 109.8 |
| C3-N4-C5 | 105.7 |
| N4-C5-C6 | 126.1 |
| N4-C5-N8 | 111.9 |
| C6-C5-N8 | 122.0 |
| C5-C6-O7 | 111.6 |
| C5-N8-C9 | 106.7 |
| N8-C9-Cl10 | 122.9 |
| N8-C9-C3 | 106.0 |
| Cl10-C9-C3 | 131.1 |

NNc1nc(Cl)c(S)c2cnccc12:

| bond | length (Å) |
| --- | --- |
| N1-N2 | 1.410 |
| N2-C3 | 1.376 |
| C3:N4 | 1.308 |
| N4:C5 | 1.348 |
| C5-Cl6 | 1.732 |
| C5:C7 | 1.372 |
| C7-S8 | 1.757 |
| C7:C9 | 1.432 |
| C9:C10 | 1.418 |
| C10:N11 | 1.315 |
| N11:C12 | 1.353 |
| C12:C13 | 1.373 |
| C13:C14 | 1.407 |
| C14:C3 | 1.437 |
| C14:C9 | 1.405 |

| angle | value (degrees) |
| --- | --- |
| N1-N2-C3 | 119.3 |
| N2-C3-N4 | 118.2 |
| N2-C3-C14 | 119.6 |
| N4-C3-C14 | 122.2 |
| C3-N4-C5 | 119.2 |
| N4-C5-Cl6 | 113.6 |
| N4-C5-C7 | 125.4 |
| Cl6-C5-C7 | 121.0 |
| C5-C7-S8 | 125.8 |
| C5-C7-C9 | 115.9 |
| S8-C7-C9 | 118.2 |
| C7-C9-C10 | 122.9 |
| C7-C9-C14 | 119.9 |
| C10-C9-C14 | 117.2 |

NNc1nc(S(N)(=O)=O)c2scnc2n1:

| bond | length (Å) |
| --- | --- |
| N1-N2 | 1.399 |
| N2-C3 | 1.359 |
| C3:N4 | 1.357 |
| N4:C5 | 1.316 |
| C5-S6 | 1.787 |
| S6-N7 | 1.620 |
| S6=O8 | 1.426 |
| S6=O9 | 1.421 |
| C5:C10 | 1.389 |
| C10:S11 | 1.721 |
| S11:C12 | 1.732 |
| C12:N13 | 1.298 |
| N13:C14 | 1.377 |
| C14:N15 | 1.333 |
| N15:C3 | 1.330 |
| C14:C10 | 1.410 |

| angle | value (degrees) |
| --- | --- |
| N1-N2-C3 | 122.3 |
| N2-C3-N4 | 114.8 |
| N2-C3-N15 | 118.1 |
| N4-C3-N15 | 127.1 |
| C3-N4-C5 | 116.4 |
| N4-C5-S6 | 116.3 |
| N4-C5-C10 | 122.4 |
| S6-C5-C10 | 121.2 |
| C5-S6-N7 | 106.1 |
| C5-S6-O8 | 105.9 |
| C5-S6-O9 | 106.6 |
| N7-S6-O8 | 107.6 |
| N7-S6-O9 | 107.3 |
| O8-S6-O9 | 122.3 |

NNc1nc2c(c(B(O)O)n1)SCC(F)(F)C2:

| bond | length (Å) |
| --- | --- |
| N1-N2 | 1.401 |
| N2-C3 | 1.363 |
| C3:N4 | 1.338 |
| N4:C5 | 1.331 |
| C5:C6 | 1.400 |
| C6:C7 | 1.398 |
| C7-B8 | 1.588 |
| B8-O9 | 1.354 |
| B8-O10 | 1.353 |
| C7:N11 | 1.343 |
| C6-S12 | 1.763 |
| S12-C13 | 1.806 |
| C13-C14 | 1.521 |
| C14-F15 | 1.367 |
| C14-F16 | 1.364 |
| C14-C17 | 1.517 |
| N11:C3 | 1.339 |
| C17-C5 | 1.496 |

| angle | value (degrees) |
| --- | --- |
| N1-N2-C3 | 122.2 |
| N2-C3-N4 | 117.7 |
| N2-C3-N11 | 116.0 |
| N4-C3-N11 | 126.3 |
| C3-N4-C5 | 115.8 |
| N4-C5-C6 | 122.6 |
| N4-C5-C17 | 118.1 |
| C6-C5-C17 | 119.2 |
| C5-C6-C7 | 117.1 |
| C5-C6-S12 | 118.0 |
| C7-C6-S12 | 124.9 |
| C6-C7-B8 | 127.4 |
| C6-C7-N11 | 120.2 |
| B8-C7-N11 | 112.4 |

NNc1nc2c(o1)CCCC2:

| bond | length (Å) |
| --- | --- |
| N1-N2 | 1.414 |
| N2-C3 | 1.372 |
| C3:N4 | 1.292 |
| N4:C5 | 1.403 |
| C5:C6 | 1.342 |
| C6:O7 | 1.387 |
| C6-C8 | 1.479 |
| C8-C9 | 1.536 |
| C9-C10 | 1.531 |
| C10-C11 | 1.534 |
| O7:C3 | 1.351 |
| C11-C5 | 1.487 |

| angle | value (degrees) |
| --- | --- |
| N1-N2-C3 | 116.2 |
| N2-C3-N4 | 127.5 |
| N2-C3-O7 | 116.2 |
| N4-C3-O7 | 116.4 |
| C3-N4-C5 | 102.8 |
| N4-C5-C6 | 109.8 |
| N4-C5-C11 | 126.8 |
| C6-C5-C11 | 123.4 |
| C5-C6-O7 | 108.0 |
| C5-C6-C8 | 128.7 |
| O7-C6-C8 | 123.3 |
| C6-O7-C3 | 103.0 |
| C6-C8-C9 | 106.6 |
| C8-C9-C10 | 112.2 |

NNc1ncc(C[C@@H](Oc2ccc(O)cc2)[C@@H]2CC[C@@H](F)[C@@H]2F)o1:

| bond | length (Å) |
| --- | --- |
| N1-N2 | 1.414 |
| N2-C3 | 1.370 |
| C3:N4 | 1.291 |
| N4:C5 | 1.399 |
| C5:C6 | 1.346 |
| C6-C7 | 1.480 |
| C7-C8 | 1.534 |
| C8-O9 | 1.423 |
| O9-C10 | 1.369 |
| C10:C11 | 1.393 |
| C11:C12 | 1.394 |
| C12:C13 | 1.385 |
| C13-O14 | 1.368 |
| C13:C15 | 1.392 |
| C15:C16 | 1.386 |
| C8-C17 | 1.517 |
| C17-C18 | 1.542 |
| C18-C19 | 1.545 |
| C19-C20 | 1.520 |
| C20-F21 | 1.395 |
| C20-C22 | 1.518 |
| C22-F23 | 1.397 |
| C6:O24 | 1.389 |
| O24:C3 | 1.348 |
| C16:C10 | 1.393 |
| C22-C17 | 1.520 |

| angle | value (degrees) |
| --- | --- |
| N1-N2-C3 | 116.3 |
| N2-C3-N4 | 127.8 |
| N2-C3-O24 | 116.3 |
| N4-C3-O24 | 115.8 |
| C3-N4-C5 | 103.0 |
| N4-C5-C6 | 110.2 |
| C5-C6-C7 | 136.2 |
| C5-C6-O24 | 107.0 |
| C7-C6-O24 | 116.8 |
| C6-C7-C8 | 113.6 |
| C7-C8-O9 | 109.5 |
| C7-C8-C17 | 114.3 |
| O9-C8-C17 | 104.9 |
| C8-O9-C10 | 118.2 |